Computed bond dissociation enthalpy by substituent (isolated molecules, 298.15 K, ±2 kJ/mol)

substituent	molecule	product	bond dissociation enthalpy (kJ/mol)
acetoxy	CC(=O)OCNCCO	[CH2]OC(C)=O + [NH]CCO	363
fluoro	OCCNCF	[NH]CCO + [CH2]F	385
trifluoromethyl	OCCNCC(F)(F)F	[NH]CCO + [CH2]C(F)(F)F	355
benzyl	OCCNCCc1ccccc1	[NH]CCO + [CH2]Cc1ccccc1	354
hydroxy	OCCNCO	[NH]CCO + [CH2]O	355
ethyl	CCCNCCO	[CH2]CC + [NH]CCO	347
vinyl	C=CCNCCO	[CH2]C=C + [NH]CCO	285
aminomethyl	NCCNCCO	[CH2]CN + [NH]CCO	351
dimethylamino	CN(C)CNCCO	[CH2]N(C)C + [NH]CCO	333
tert-butyl	CC(C)(C)CNCCO	[CH2]C(C)(C)C + [NH]CCO	349
cyano	N#CCNCCO	[CH2]C#N + [NH]CCO	312
isopropyl	CC(C)CNCCO	[CH2]C(C)C + [NH]CCO	347
cyclopropyl	OCCNCC1CC1	[NH]CCO + [CH2]C1CC1	337
methylsulfonyl	CS(=O)(=O)CNCCO	[CH2]S(C)(=O)=O + [NH]CCO	360
methoxy	COCNCCO	[CH2]OC + [NH]CCO	356
nitro	O=[N+]([O-])CNCCO	[CH2][N+](=O)[O-] + [NH]CCO	365
hydroxymethyl	OCCNCCO	[CH2]CO + [NH]CCO	352
chloro	OCCNCCl	[NH]CCO + [CH2]Cl	360
acetyl	CC(=O)CNCCO	[CH2]C(C)=O + [NH]CCO	326
phenyl	OCCNCc1ccccc1	[NH]CCO + [CH2]c1ccccc1	295
carbamoyl	NC(=O)CNCCO	[CH2]C(N)=O + [NH]CCO	339
methyl	CCNCCO	[CH2]C + [NH]CCO	346
methoxycarbonyl	COC(=O)CNCCO	[CH2]C(=O)OC + [NH]CCO	334
carboxy	O=C(O)CNCCO	[CH2]C(=O)O + [NH]CCO	332
mercapto	OCCNCS	[NH]CCO + [CH2]S	328
bromo	OCCNCBr	[NH]CCO + [CH2]Br	365
formyl	O=CCNCCO	[CH2]C=O + [NH]CCO	313
ethynyl	C#CCNCCO	C#C[CH2] + [NH]CCO	297
acetamido	CC(=O)NCNCCO	[CH2]NC(C)=O + [NH]CCO	332
amino	NCNCCO	[CH2]N + [NH]CCO	330
methylthio	CSCNCCO	[CH2]SC + [NH]CCO	318
H	CNCCO	[CH3] + [NH]CCO	342

substituent	molecule	product	bond dissociation enthalpy (kJ/mol)
H	CO[SiH2]c1ccc([N+](=O)[O-])cc1	C[O] + O=[N+]([O-])c1ccc([SiH2])cc1	473
silyl	O=[N+]([O-])c1ccc([SiH2]OC[SiH3])cc1	O=[N+]([O-])c1ccc([SiH2])cc1 + [O]C[SiH3]	443
2-oxopropyl	CC(=O)CCO[SiH2]c1ccc([N+](=O)[O-])cc1	CC(=O)CC[O] + O=[N+]([O-])c1ccc([SiH2])cc1	486
ethyl	CCCO[SiH2]c1ccc([N+](=O)[O-])cc1	CCC[O] + O=[N+]([O-])c1ccc([SiH2])cc1	476
oxiranyl	O=[N+]([O-])c1ccc([SiH2]OCC2CO2)cc1	O=[N+]([O-])c1ccc([SiH2])cc1 + [O]CC1CO1	485
methylthio	CSCO[SiH2]c1ccc([N+](=O)[O-])cc1	CSC[O] + O=[N+]([O-])c1ccc([SiH2])cc1	474

substituent	molecule	product	bond dissociation enthalpy (kJ/mol)
H	CC(N)OC(F)(F)F	CC([NH])OC(F)(F)F + [H]	439
hydroxy	NC(CO)OC(F)(F)F	[NH]C(CO)OC(F)(F)F + [H]	440
2-thienyl	NC(Cc1cccs1)OC(F)(F)F	[NH]C(Cc1cccs1)OC(F)(F)F + [H]	440
2-oxopropyl	CC(=O)CCC(N)OC(F)(F)F	CC(=O)CCC([NH])OC(F)(F)F + [H]	438
tert-butyl	CC(C)(C)CC(N)OC(F)(F)F	CC(C)(C)CC([NH])OC(F)(F)F + [H]	437
4-pyridyl	NC(Cc1ccncc1)OC(F)(F)F	[NH]C(Cc1ccncc1)OC(F)(F)F + [H]	438
carboxymethyl	NC(CCC(=O)O)OC(F)(F)F	[NH]C(CCC(=O)O)OC(F)(F)F + [H]	442